## Electron affinities of radicals (computed, gas phase, 298.15 K, from a machine-learned potential, ±0.4 kcal/mol)

radical: anion; electron affinity (kcal/mol)
- CS(=O)[CH]S(=O)(=O)O: CS(=O)[CH-]S(=O)(=O)O; 77.5
- CS(=O)CS([O])(=O)=O: CS(=O)CS(=O)(=O)[O-]; 118.9
- [CH2]C(=O)c1ccc(C)s1: [CH2-]C(=O)c1ccc(C)s1; 47.9
- [NH]Nc1nnn[nH]1: [NH-]Nc1nnn[nH]1; 33.5
- N[N]c1nnn[nH]1: N[N-]c1nnn[nH]1; 41.2
- NNC1=NN=N[N]1: NNc1nnn[n-]1; 77.0
- [C]#CC(=O)CC=C: [C-]#CC(=O)CC=C; 87.2
- C#CC(=O)[CH]C=C: C#CC(=O)[CH-]C=C; 51.6